# Computed heats of reaction (gas phase, 298.15 K, from a machine-learned potential, ±0.6 kcal/mol)

| reaction | ΔH (kcal/mol) | Gibbs energy of reaction (kcal/mol) | log10 K |
| --- | --- | --- | --- |
| CCOC1CCCS1 + hydrogen peroxide (OO) → CCOC1CCCS1=O + water (O) | -48.6 | -47.8 | 35.0 |
| CCOC1CCCS1 + methane (C) → ethane (CC) + COC1CCCS1 | 5.8 | 5.1 | -3.8 |
| CCOC1CCCS1 + chlorine (ClCl) → CCOC1SCCC1Cl + hydrogen chloride (Cl) | -29.8 | -29.2 | 21.4 |
| CCOC1CCCS1 + chlorine (ClCl) → CCOC1(Cl)CCCS1 + hydrogen chloride (Cl) | -30.6 | -29.9 | 21.9 |